## Reaction enthalpies from bond strengths, calculated (gas phase, 298.15 K, bond dissociation enthalpies in kcal/mol, ±0.5 kcal/mol)

O=[N+]([O-])CC(O)CCO + S → OCS + CC(O)C[N+](=O)[O-]; broken C-C in O=[N+]([O-])CC(O)CCO 89.2, S-H in S 90.9; formed C-S in OCS 72.8, C-H in CC(O)C[N+](=O)[O-] 103.0; ΔH 180.1 - 175.8 = 4.3 kcal/mol